One bond to hydrogen stretched or pressed: calculated positions (Å) and forces (kcal/mol/Å, ±0.2); atoms in the order of the SMILES, hydrogens last

| molecule | bond | relaxed length (Å) | length (Å) | force on H, away from its neighbour (kcal/mol/Å) | energy above the relaxed shape (kcal/mol) |
| --- | --- | --- | --- | --- | --- |
| C=C/C=N/C(C)C | C1–H8 | 1.080 | 1.403 | -111.4 | 24.3 |
| COC[C@H]1C=C[C@H](N(C)C)C=C1 | C9–H22 | 1.089 | 0.958 | 146.9 | 8.4 |
| OB(O)\C=C/C=C/C=C/[C@@H]1CO1 | C11–H23 | 1.082 | 0.996 | 88.1 | 3.5 |
| O=C(O)COC(=O)OC[C@@H]1CO1 | C9–H16 | 1.088 | 1.413 | -104.4 | 23.1 |

C=C/C=N/C(C)C

atom x y z Fx Fy Fz
C1 -2.774 1.231 1.939 -81.5 -18.6 48.4
C2 -2.084 0.243 1.361 -7.8 -4.0 4.1
C3 -0.851 0.486 0.623 0.7 3.0 -0.1
N4 -0.209 -0.464 0.071 -0.4 -0.5 0.2
C5 1.006 -0.119 -0.652 -0.5 0.4 0.3
C6 2.175 -0.848 -0.011 0.6 -0.9 -0.2
C7 0.832 -0.528 -2.106 0.1 -0.2 -1.0
H8 -3.963 0.986 2.642 94.4 19.6 -55.8
H9 -2.431 2.257 1.882 -5.7 0.6 3.4
H10 -2.416 -0.785 1.413 0.4 0.0 -0.2
H11 -0.508 1.527 0.564 0.1 -0.3 -0.1
H12 1.185 0.964 -0.602 0.1 0.2 0.0
H13 2.304 -0.543 1.026 -0.2 0.1 0.2
H14 1.997 -1.923 -0.031 0.1 0.6 0.0
H15 3.098 -0.637 -0.552 -0.3 0.0 0.1
H16 -0.005 0.000 -2.562 0.2 -0.1 0.2
H17 0.636 -1.598 -2.169 0.0 0.1 0.1
H18 1.734 -0.304 -2.675 -0.2 0.1 0.3

COC[C@H]1C=C[C@H](N(C)C)C=C1

atom x y z Fx Fy Fz
C1 -3.247 2.882 -1.808 -0.1 0.4 -0.2
O2 -2.562 1.661 -1.662 0.3 -0.3 0.3
C3 -1.187 1.864 -1.431 -0.3 -0.1 0.3
C4 -0.522 0.511 -1.206 0.0 0.0 -0.4
C5 0.966 0.673 -1.165 0.6 0.2 -0.2
C6 1.726 0.297 -0.136 -0.2 -0.1 -0.5
C7 1.197 -0.353 1.106 0.6 -0.4 1.1
N8 1.931 -1.608 1.346 -1.1 3.6 -0.5
C9 1.615 -2.640 0.374 -88.9 105.7 -19.0
C10 1.749 -2.106 2.696 0.2 -0.2 0.2
C11 -0.299 -0.512 1.062 -0.2 0.0 0.1
C12 -1.058 -0.148 0.028 -0.4 -0.1 0.2
H13 -2.857 3.455 -2.655 0.0 0.0 0.0
H14 -4.293 2.650 -1.985 0.0 0.0 0.1
H15 -3.161 3.493 -0.904 -0.1 0.0 -0.1
H16 -0.731 2.367 -2.293 0.1 0.1 -0.2
H17 -1.037 2.501 -0.550 0.0 0.0 0.0
H18 -0.790 -0.101 -2.076 0.0 -0.1 0.0
H19 1.432 1.128 -2.032 -0.3 -0.2 0.5
H20 2.800 0.430 -0.173 0.1 0.0 0.0
H21 1.454 0.287 1.958 -0.1 0.2 0.1
H22 2.218 -3.375 0.495 92.8 -112.3 19.2
H23 0.587 -3.017 0.468 -1.5 2.0 -0.7
H24 1.744 -2.250 -0.634 -1.6 1.6 0.1
H25 2.000 -1.325 3.414 0.0 -0.4 -0.3
H26 2.422 -2.948 2.858 -0.3 0.2 0.2
H27 0.725 -2.453 2.901 0.0 0.0 0.0
H28 -0.770 -0.965 1.926 0.2 0.1 -0.2
H29 -2.130 -0.299 0.062 0.3 0.1 0.0

OB(O)\C=C/C=C/C=C/[C@@H]1CO1

atom x y z Fx Fy Fz
O1 -3.635 0.407 0.779 0.0 -0.4 -0.2
B2 -3.543 1.576 1.475 -0.5 0.7 0.6
O3 -4.708 2.070 2.002 0.5 -0.3 -0.3
C4 -2.188 2.316 1.668 -0.6 0.5 0.4
C5 -0.966 1.941 1.231 0.2 -0.7 -0.6
C6 -0.653 0.751 0.471 0.7 0.5 0.3
C7 0.606 0.466 0.080 0.0 -0.1 -0.1
C8 0.957 -0.708 -0.686 0.1 0.6 0.3
C9 2.209 -0.998 -1.074 -0.1 -0.7 -0.5
C10 2.548 -2.200 -1.846 -0.1 1.3 -0.2
C11 3.873 -2.820 -1.750 -6.5 82.5 17.8
O12 3.529 -2.027 -2.882 -1.1 1.2 -1.5
H13 -4.541 0.090 0.762 0.0 0.0 -0.1
H14 -4.590 2.888 2.485 0.1 0.1 -0.1
H15 -2.213 3.251 2.224 -0.1 -0.3 -0.1
H16 -0.115 2.578 1.457 0.3 0.2 0.1
H17 -1.462 0.080 0.217 -0.4 -0.2 -0.2
H18 1.411 1.147 0.342 -0.2 -0.2 0.0
H19 0.150 -1.380 -0.955 -0.2 -0.2 0.0
H20 3.030 -0.333 -0.829 0.2 0.2 0.1
H21 1.715 -2.832 -2.134 0.2 0.1 0.1
H22 4.611 -2.380 -1.091 -0.7 1.4 0.3
H23 3.968 -3.795 -1.928 8.2 -86.2 -16.3

O=C(O)COC(=O)OC[C@@H]1CO1

atom x y z Fx Fy Fz
O1 0.576 2.216 1.056 0.0 0.0 -0.1
C2 -0.556 2.510 1.312 0.6 0.3 0.5
O3 -0.924 3.286 2.345 -0.3 0.1 0.0
C4 -1.775 2.085 0.527 -0.4 0.1 -0.6
O5 -1.412 1.252 -0.555 -0.2 0.0 -0.7
C6 -1.030 0.026 -0.178 -0.5 0.6 5.1
O7 -1.093 -0.409 0.941 -0.1 2.2 -2.0
O8 -0.596 -0.615 -1.257 -0.1 -10.2 3.4
C9 -0.118 -1.948 -1.003 -56.2 -36.5 50.1
C10 1.255 -1.917 -0.401 -5.4 -3.6 6.0
C11 2.424 -1.843 -1.270 0.3 -0.3 -1.8
O12 2.032 -3.083 -0.672 -0.9 1.1 0.3
H13 -0.116 3.534 2.813 0.1 -0.1 -0.2
H14 -2.245 2.963 0.093 0.1 -0.1 0.1
H15 -2.474 1.590 1.196 -0.1 -0.1 0.2
H16 -1.030 -2.622 -0.160 67.6 48.8 -62.8
H17 -0.080 -2.429 -1.976 -4.6 -2.5 2.9
H18 1.328 -1.544 0.613 0.1 0.1 -0.4
H19 3.343 -1.423 -0.885 -0.3 0.3 0.0
H20 2.281 -1.789 -2.342 0.1 0.0 -0.1